**Computed enthalpies of homolysis (gas phase, 298.15 K, ±1.8 kJ/mol)**

**CNC(=O)CCCl**

| bond | radicals formed | enthalpy of homolysis (kJ/mol) |
| --- | --- | --- |
| N-H | C[N]C(=O)CCCl + [H] (hydrogen atom) | 451.2 |
| C-H | CNC(=O)C[CH]Cl + [H] (hydrogen atom) | 410.0 |
| C-N | C[NH] + O=[C]CCCl | 408.4 |
| C-N | [CH3] (methyl radical) + [NH]C(=O)CCCl | 399.7 |
| C-H | CNC(=O)[CH]CCl + [H] (hydrogen atom) | 399.3 |
| C-H | [CH2]NC(=O)CCCl + [H] (hydrogen atom) | 393.6 |
| C-C | CN[C]=O + [CH2]CCl | 366.4 |
| C-C | [CH2]C(=O)NC + [CH2]Cl | 357.8 |
| C-Cl | [CH2]CC(=O)NC + [Cl] (chlorine atom) | 355.5 |

**CNC(=O)CCN**

| bond | radicals formed | enthalpy of homolysis (kJ/mol) |
| --- | --- | --- |
| N-H | C[N]C(=O)CCN + [H] (hydrogen atom) | 452.7 |
| N-H | CNC(=O)CC[NH] + [H] (hydrogen atom) | 420.6 |
| C-N | C[NH] + NCC[C]=O | 409.2 |
| C-H | CNC(=O)[CH]CN + [H] (hydrogen atom) | 401.8 |
| C-N | [CH3] (methyl radical) + [NH]C(=O)CCN | 400.1 |
| C-H | [CH2]NC(=O)CCN + [H] (hydrogen atom) | 388.6 |
| C-H | CNC(=O)C[CH]N + [H] (hydrogen atom) | 385.3 |
| C-C | CN[C]=O + [CH2]CN | 377.7 |
| C-N | [CH2]CC(=O)NC + [NH2] (amino radical) | 367.6 |
| C-C | [CH2]C(=O)NC + [CH2]N | 340.2 |

**CNC(=O)CCO**

| bond | radicals formed | enthalpy of homolysis (kJ/mol) |
| --- | --- | --- |
| N-H | C[N]C(=O)CCO + [H] (hydrogen atom) | 451.2 |
| O-H | CNC(=O)CC[O] + [H] (hydrogen atom) | 448.9 |
| C-N | C[NH] + O=[C]CCO | 411.2 |
| C-O | [CH2]CC(=O)NC + [OH] (hydroxyl radical) | 406.2 |
| C-H | CNC(=O)[CH]CO + [H] (hydrogen atom) | 402.4 |
| C-N | [CH3] (methyl radical) + [NH]C(=O)CCO | 401.7 |
| C-H | [CH2]NC(=O)CCO + [H] (hydrogen atom) | 393.5 |
| C-H | CNC(=O)C[CH]O + [H] (hydrogen atom) | 392.9 |
| C-C | CN[C]=O + [CH2]CO | 380.3 |
| C-C | [CH2]C(=O)NC + [CH2]O | 361.0 |

**CNC(=O)CCOC**

| bond | radicals formed | enthalpy of homolysis (kJ/mol) |
| --- | --- | --- |
| N-H | C[N]C(=O)CCOC + [H] (hydrogen atom) | 455.2 |
| C-N | C[NH] + COCC[C]=O | 411.7 |
| C-H | CNC(=O)[CH]COC + [H] (hydrogen atom) | 406.3 |
| C-H | [CH2]OCCC(=O)NC + [H] (hydrogen atom) | 406.0 |
| C-N | [CH3] (methyl radical) + COCCC([NH])=O | 401.6 |
| C-H | CNC(=O)C[CH]OC + [H] (hydrogen atom) | 399.2 |
| C-H | [CH2]NC(=O)CCOC + [H] (hydrogen atom) | 389.8 |
| C-C | CN[C]=O + [CH2]COC | 376.2 |
| C-O | [CH2]CC(=O)NC + C[O] (methoxy radical) | 365.5 |
| C-C | [CH2]C(=O)NC + [CH2]OC | 355.2 |
| C-O | CNC(=O)CC[O] + [CH3] (methyl radical) | 354.2 |